Computed bond strengths (gas phase, 298.15 K, some bonds left out, ±2 kJ/mol):

**Nc1cccnc1Cc1ccccc1**

bond,radicals formed,bond dissociation enthalpy (kJ/mol)
C-H,Nc1cccnc1[CH]c1ccccc1 + [H],350.4
C-C,Nc1[c]nccc1 + [CH2]c1ccccc1,368.6
N-H,[NH]c1cccnc1Cc1ccccc1 + [H],387.4
C-C,[CH2]c1ncccc1N + [c]1ccccc1,387.8
C-N,[NH2] + [c]1cccnc1Cc1ccccc1,442.5
C-H,Nc1cc[c]nc1Cc1ccccc1 + [H],453.2
C-H,Nc1[c]ccnc1Cc1ccccc1 + [H],470.5
C-H,Nc1cccnc1Cc1c[c]ccc1 + [H],470.5
C-H,Nc1cccnc1Cc1[c]cccc1 + [H],470.7
C-H,Nc1cccnc1Cc1cc[c]cc1 + [H],472.4
C-H,Nc1c[c]cnc1Cc1ccccc1 + [H],472.6

**Nc1cccnc1N**

bond,radicals formed,bond dissociation enthalpy (kJ/mol)
N-H,[NH]c1cccnc1N + [H],354.3
N-H,[NH]c1ncccc1N + [H],366.4
C-N,[NH2] + Nc1[c]cccn1,436.8
C-N,Nc1[c]nccc1 + [NH2],437.2
C-H,Nc1cc[c]nc1N + [H],454.9
C-H,Nc1[c]ccnc1N + [H],471.5
C-H,Nc1c[c]cnc1N + [H],476.5

**Nc1ncccc1C(=O)O**

bond,radicals formed,bond dissociation enthalpy (kJ/mol)
N-H,[NH]c1ncccc1C(=O)O + [H],437.8
C-H,Nc1n[c]ccc1C(=O)O + [H],447.0
C-O,Nc1ncccc1[C]=O + [OH],457.5
C-N,[NH2] + O=C(O)c1[c]nccc1,461.7
C-C,Nc1[c]cccn1 + O=[C]O,462.6
O-H,Nc1ncccc1C([O])=O + [H],464.8
C-H,Nc1ncc[c]c1C(=O)O + [H],473.1
C-H,Nc1nc[c]cc1C(=O)O + [H],481.3

**Nc1ncccc1CO**

bond,radicals formed,bond dissociation enthalpy (kJ/mol)
C-O,[CH2]c1cccnc1N + [OH],342.8
C-H,Nc1ncccc1[CH]O + [H],350.1
N-H,[NH]c1ncccc1CO + [H],390.0
C-C,Nc1[c]cccn1 + [CH2]O,421.8
O-H,Nc1ncccc1C[O] + [H],440.5
C-N,[NH2] + OCc1[c]nccc1,444.3
C-H,Nc1n[c]ccc1CO + [H],449.9
C-H,Nc1ncc[c]c1CO + [H],469.1
C-H,Nc1nc[c]cc1CO + [H],478.8

**O=C(O)c1cccnc1C(F)(F)F**

bond,radicals formed,bond dissociation enthalpy (kJ/mol)
C-C,O=C(O)c1[c]nccc1 + F[C](F)F,410.8
C-C,O=[C]O + FC(F)(F)c1[c]cccn1,421.2
C-O,O=[C]c1cccnc1C(F)(F)F + [OH],450.1
C-H,O=C(O)c1cc[c]nc1C(F)(F)F + [H],453.8
O-H,[O]C(=O)c1cccnc1C(F)(F)F + [H],460.9
C-H,O=C(O)c1[c]ccnc1C(F)(F)F + [H],478.0
C-H,O=C(O)c1c[c]cnc1C(F)(F)F + [H],478.0
C-F,O=C(O)c1cccnc1[C](F)F + [F],493.7

**O=C(O)c1cccnc1O**

bond,radicals formed,bond dissociation enthalpy (kJ/mol)
O-H,[O]c1ncccc1C(=O)O + [H],408.5
C-H,O=C(O)c1cc[c]nc1O + [H],448.0
C-C,O=[C]O + Oc1[c]cccn1,456.5
C-O,O=[C]c1cccnc1O + [OH],465.7
O-H,[O]C(=O)c1cccnc1O + [H],471.8
C-H,O=C(O)c1[c]ccnc1O + [H],474.2
C-H,O=C(O)c1c[c]cnc1O + [H],481.2
C-O,O=C(O)c1[c]nccc1 + [OH],489.7

**O=C(O)c1cccnc1S**

bond,radicals formed,bond dissociation enthalpy (kJ/mol)
C-S,O=C(O)c1[c]nccc1 + [SH],354.9
S-H,O=C(O)c1cccnc1[S] + [H],362.8
C-C,O=[C]O + Sc1[c]cccn1,442.3
C-H,O=C(O)c1cc[c]nc1S + [H],450.1
C-O,O=[C]c1cccnc1S + [OH],455.9
O-H,[O]C(=O)c1cccnc1S + [H],459.3
C-H,O=C(O)c1[c]ccnc1S + [H],474.0
C-H,O=C(O)c1c[c]cnc1S + [H],478.9

**O=C(O)c1cccnc1[N+](=O)[O-]**

bond,radicals formed,bond dissociation enthalpy (kJ/mol)
C-N,O=C(O)c1[c]nccc1 + O=[N+][O-],255.3
C-C,O=[C]O + O=[N+]([O-])c1[c]cccn1,428.1
C-H,O=C(O)c1cc[c]nc1[N+](=O)[O-] + [H],458.5
O-H,[O]C(=O)c1cccnc1[N+](=O)[O-] + [H],467.6
C-H,O=C(O)c1[c]ccnc1[N+](=O)[O-] + [H],479.4
C-H,O=C(O)c1c[c]cnc1[N+](=O)[O-] + [H],480.3